Electron affinities of radicals, calculated (gas phase, 298.15 K, ±0.5 kcal/mol):

| radical | anion | electron affinity (kcal/mol) |
| --- | --- | --- |
| CO[C]1C(=O)NC(=O)C1CC#N | CO[C-]1C(=O)NC(=O)C1CC#N | 48.2 |
| COC1[C](CC#N)C(=O)NC1=O | COC1C(=O)NC(=O)[C-]1CC#N | 65.2 |
| COC1C(=O)NC(=O)C1[CH]C#N | COC1C(=O)NC(=O)C1[CH-]C#N | 48.9 |
| CP(C)[CH]C(=O)OC(=O)CC#N | CP(C)[CH-]C(=O)OC(=O)CC#N | 65.7 |
| CP(C)CC(=O)OC(=O)[CH]C#N | CP(C)CC(=O)OC(=O)[CH-]C#N | 78.9 |
| [O]C(=O)c1cc(F)c[nH]1 | O=C([O-])c1cc(F)c[nH]1 | 90.1 |
| O=C(O)C1=CC(F)=C[N]1 | O=C(O)c1cc(F)c[n-]1 | 70.5 |